Isomers, computed (isolated molecules, 298.15 K)

C8H18N4O (±0.01 eV)

| isomer | enthalpy above the lowest of these (eV) |
| --- | --- |
| CC(=O)NC[C@H]1N[C@H](C)NC[C@@H]1N | 0.227 |
| CC(=O)NC[C@H]1N[C@H](C)NC[C@H]1N | 0.203 |
| CC(=O)NC[C@H]1N[C@@H](C)NC[C@@H]1N | 0.011 |
| CC(=O)NC[C@H]1N[C@@H](C)NC[C@H]1N | 0.000 |

C8H14O (±0.018 eV)

| isomer | enthalpy above the lowest of these (eV) |
| --- | --- |
| C=CCO[C@H](C=C)CC | 0.419 |
| C=C[C@H](C)C[C@@H](O)C=C | 0.000 |

C9H11NO (±0.009 eV)

| isomer | enthalpy above the lowest of these (eV) |
| --- | --- |
| C#CC[C@H]1NC(=O)[C@H]1C(=C)C | 0.025 |
| C#CC[C@H]1NC(=O)[C@@H]1C(=C)C | 0.000 |

C14H24S (±0.03 eV)

| isomer | enthalpy above the lowest of these (eV) |
| --- | --- |
| C1CCC[C@H]2[C@H](CC1)CC[C@H]1SCC[C@H]21 | 0.271 |
| C1CC[C@H]2[C@H](C1)CCS[C@H]1CCCC[C@H]21 | 0.068 |
| C1CC[C@H]2[C@H](C1)CC[C@H]1CCCSC[C@@H]12 | 0.017 |
| C1CCC(C[C@H]2CC[C@@H]3SCC[C@H]23)CC1 | 0.000 |

C6H9F3O2 (±0.009 eV)

| isomer | enthalpy above the lowest of these (eV) |
| --- | --- |
| O[C@H]1CCC[C@@H](C(F)(F)F)O1 | 0.058 |
| O[C@H]1CCC[C@H](C(F)(F)F)O1 | 0.000 |

C9H14N2 (±0.02 eV)

| isomer | enthalpy above the lowest of these (eV) |
| --- | --- |
| C#CN1CCN(C2CC2)CC1 | 3.123 |
| CN(/C=C/C1CC1)CCC#N | 1.761 |
| C=C(C)c1cc(C(C)C)[nH]n1 | 0.363 |
| CC(C)c1nc(C2CC2)c[nH]1 | 0.267 |
| CN(C)c1cccc(CN)c1 | 0.242 |
| NCNCCc1ccccc1 | 0.000 |

C11H12ClNO2 (±0.03 eV)

| isomer | enthalpy above the lowest of these (eV) |
| --- | --- |
| C=CCC[C@H](Cl)c1ccc([N+](=O)[O-])cc1 | 3.222 |
| CC/C=N/OC(=O)Cc1ccc(Cl)cc1 | 1.465 |
| C/N=C(/CC(=O)O)Cc1ccc(Cl)cc1 | 0.000 |

C12H19F2N4O4P (±0.014 eV)

| isomer | enthalpy above the lowest of these (eV) |
| --- | --- |
| CP(C)[C@]1(/C=N\O)OCOCC[C@H](Oc2cn[nH]n2)[C@H]1C(F)F | 0.249 |
| CP(C)[C@]1(/C=N\O)OCOCC[C@H](Oc2cn[nH]n2)[C@@H]1C(F)F | 0.130 |
| CP(C)[C@]1(/C=N/O)OCOCC[C@@H](Oc2cn[nH]n2)[C@@H]1C(F)F | 0.078 |
| CP(C)[C@]1(/C=N/O)OCOCC[C@H](Oc2cn[nH]n2)[C@H]1C(F)F | 0.000 |